## Electron affinities of radicals, calculated (isolated molecules, 298.15 K, ±0.5 kcal/mol)

| radical | anion | electron affinity (kcal/mol) |
| --- | --- | --- |
| C=C[CH]C(=O)NCO | C=C[CH-]C(=O)NCO | 42.9 |
| C#Cc1cocc1[O] | C#Cc1cocc1[O-] | 48.5 |
| C=CCC(=O)NC[O] | C=CCC(=O)NC[O-] | 59.4 |
| C=CCC([O])CCl | C=CCC([O-])CCl | 59.7 |
| NC(=O)c1ccc([O])s1 | NC(=O)c1ccc([O-])s1 | 60.6 |
| [O]CCC(O)CF | [O-]CCC(O)CF | 62.3 |
| [O]C(CF)CCO | [O-]C(CF)CCO | 66.3 |
| C=CC(=O)[CH]C#N | C=CC(=O)[CH-]C#N | 69.1 |
| [C]#CCC=CCOC=C | [C-]#CCC=CCOC=C | 70.1 |
| [NH]C(=O)c1ccc(O)s1 | [NH-]C(=O)c1ccc(O)s1 | 71.8 |
| C=CCC(=O)[N]CO | C=CCC(=O)[N-]CO | 72.0 |
| [C]#Cc1cocc1O | [C-]#Cc1cocc1O | 78.6 |